# Acidities, calculated (isolated molecules, 298.15 K, ±0.5 kcal/mol)

## N#CCCCCCC(N)=O

ion formed	atom	deprotonation enthalpy (kcal/mol)
N#CCCCCCC([NH-])=O	N	350.7
N#C[CH-]CCCCC(N)=O	C	359.8
N#CCCCC[CH-]C(N)=O	C	363.0

## CC(C)(C)c1cnn[nH]1

ion formed	atom	deprotonation enthalpy (kcal/mol)
CC(C)(C)c1cnn[n-]1	N	341.1